Reaction enthalpies from bond strengths, computed (gas phase, 298.15 K, bond dissociation enthalpies in kJ/mol, machine-learned potential, ±2 kJ/mol)

COc1ccc(C2=NCCO2)cc1 + C (methane) -> COc1ccc(C)cc1 + C1=NCCO1: ΔH 48 kJ/mol
  broken: C-C in COc1ccc(C2=NCCO2)cc1 522, C-H in C (methane) 438
  formed: C-C in COc1ccc(C)cc1 434, C-H in C1=NCCO1 478